**Calculated vibrations (isolated molecules, harmonic)**

**CCO[C@@]1(O)C[C@H]1C(=O)C[P@@](CC#N)c1ncns1, C11H14N3O3PS**

Harmonic vibrations (cm^-1): 23, 42, 47, 58, 67, 73, 91, 108, 120, 143, 158, 168, 191, 210, 220, 261, 293, 315, 317, 326, 345, 362, 380, 411, 428, 480, 491, 544, 557, 623, 646, 663, 694, 702, 731, 774, 777, 816, 829, 846, 870, 885, 890, 922, 928, 954, 958, 990, 1011, 1049, 1069, 1090, 1112, 1120, 1147, 1179, 1185, 1188, 1205, 1232, 1246, 1269, 1301, 1302, 1308, 1360, 1363, 1402, 1416, 1430, 1437, 1440, 1489, 1490, 1491, 1510, 1534, 1731, 2289, 3044, 3046, 3059, 3070, 3085, 3126, 3127, 3128, 3134, 3149, 3217, 3236, 3258, 3800
Zero-point energy: 155.3 kcal/mol
Entropy at 298.15 K (vibrations below 60 cm^-1 counted as 60): 613.0 J/(mol K)
Rotational constants (GHz): 0.442, 0.286, 0.257

**CCO[C@@]1(O)CC[C@@](O)(C(=O)O)C[C@@H]1[N+](=O)[O-], C9H15NO7**

Harmonic vibrations (cm^-1): 40, 44, 72, 82, 103, 122, 130, 149, 200, 226, 258, 275, 281, 319, 330, 348, 373, 379, 403, 416, 439, 477, 490, 518, 536, 588, 597, 651, 660, 690, 745, 762, 774, 777, 830, 881, 894, 929, 981, 991, 1005, 1036, 1045, 1078, 1117, 1127, 1133, 1156, 1166, 1185, 1195, 1229, 1245, 1276, 1306, 1314, 1314, 1324, 1346, 1368, 1380, 1388, 1401, 1408, 1414, 1438, 1451, 1472, 1489, 1493, 1500, 1510, 1535, 1613, 1806, 3021, 3050, 3061, 3078, 3080, 3096, 3113, 3114, 3130, 3130, 3139, 3139, 3751, 3767, 3775
Zero-point energy: 162.2 kcal/mol
Entropy at 298.15 K (vibrations below 60 cm^-1 counted as 60): 539.5 J/(mol K)
Rotational constants (GHz): 0.592, 0.425, 0.295

**CCO[C@@]1(O)CC[C@@](O)(C(=O)O)C[C@H]1[N+](=O)[O-], C9H15NO7**

Harmonic vibrations (cm^-1): 35, 40, 61, 80, 87, 108, 126, 157, 193, 230, 248, 259, 278, 305, 316, 340, 346, 372, 392, 411, 449, 502, 524, 533, 545, 584, 599, 616, 668, 686, 742, 769, 776, 789, 831, 859, 909, 947, 968, 977, 1007, 1028, 1057, 1106, 1118, 1125, 1144, 1150, 1164, 1183, 1190, 1195, 1219, 1285, 1296, 1307, 1312, 1342, 1362, 1368, 1378, 1391, 1404, 1406, 1432, 1439, 1440, 1478, 1490, 1493, 1495, 1510, 1536, 1615, 1829, 3014, 3046, 3050, 3077, 3084, 3094, 3097, 3118, 3127, 3130, 3138, 3160, 3712, 3775, 3825
Zero-point energy: 162.1 kcal/mol
Entropy at 298.15 K (vibrations below 60 cm^-1 counted as 60): 545.2 J/(mol K)
Rotational constants (GHz): 0.674, 0.343, 0.308